## Conformers, computed (gas phase, atoms numbered as in the SMILES, hydrogens last, ±0.004 eV)

### CCO[C@H]1[C@H](C(=O)N[C@H]2CCSC2)CCC[C@@H]1[P@@](C)CN

conformer: shape | relative energy (eV)
- 1: C1-C2-O3-C4 -179°; C2-O3-C4-C5 154°; C4-C5-C6-O7 43°; C5-C6-N8-C9 171°; C6-N8-C9-C10 120°; O3 on C4 axial; C6 on C5 axial; P18 on C17 axial | 0.000
- 2: C1-C2-O3-C4 178°; C2-O3-C4-C5 151°; C4-C5-C6-O7 33°; C5-C6-N8-C9 -175°; C6-N8-C9-C10 81°; O3 on C4 axial; C6 on C5 axial; P18 on C17 axial | 0.247
- 3: C1-C2-O3-C4 85°; C2-O3-C4-C5 87°; C4-C5-C6-O7 -147°; C5-C6-N8-C9 -180°; C6-N8-C9-C10 165°; O3 on C4 axial; C6 on C5 axial; P18 on C17 axial | 0.248
- 4: C1-C2-O3-C4 87°; C2-O3-C4-C5 103°; C4-C5-C6-O7 -80°; C5-C6-N8-C9 -173°; C6-N8-C9-C10 147° | 0.253
- 5: C1-C2-O3-C4 179°; C2-O3-C4-C5 152°; C4-C5-C6-O7 -5°; C5-C6-N8-C9 177°; C6-N8-C9-C10 159°; O3 on C4 axial; C6 on C5 axial; P18 on C17 axial | 0.286

### CCO[C@H]1[C@H](C(=O)N[C@@H]2CCSC2)CCC[C@H]1[P@](C)CN

- 1: C1-C2-O3-C4 82°; C2-O3-C4-C5 88°; C4-C5-C6-O7 35°; C5-C6-N8-C9 174°; C6-N8-C9-C10 -80°; O3 on C4 axial; C6 on C5 axial; P18 on C17 equatorial; hydrogen bond N21-H···O7 2.15 Å | 0.000
- 2: C1-C2-O3-C4 179°; C2-O3-C4-C5 91°; C4-C5-C6-O7 -18°; C5-C6-N8-C9 171°; C6-N8-C9-C10 -75°; O3 on C4 axial; C6 on C5 axial; P18 on C17 equatorial | 0.028
- 3: C1-C2-O3-C4 -74°; C2-O3-C4-C5 121°; C4-C5-C6-O7 29°; C5-C6-N8-C9 179°; C6-N8-C9-C10 -78°; O3 on C4 axial; C6 on C5 axial; P18 on C17 equatorial | 0.127
- 4: C1-C2-O3-C4 -71°; C2-O3-C4-C5 112°; C4-C5-C6-O7 -24°; C5-C6-N8-C9 -15°; C6-N8-C9-C10 -80°; O3 on C4 axial; C6 on C5 axial; P18 on C17 equatorial | 0.160
- 5: C1-C2-O3-C4 85°; C2-O3-C4-C5 89°; C4-C5-C6-O7 3°; C5-C6-N8-C9 -175°; C6-N8-C9-C10 -155°; O3 on C4 axial; C6 on C5 axial; P18 on C17 equatorial | 0.166

### CCO[C@H]1[C@H](C(=O)N[C@@H]2CCSC2)CCC[C@@H]1[P@](C)CN

- 1: C1-C2-O3-C4 84°; C2-O3-C4-C5 97°; C4-C5-C6-O7 -75°; C5-C6-N8-C9 -178°; C6-N8-C9-C10 -81°; O3 on C4 equatorial; C6 on C5 equatorial; P18 on C17 equatorial | 0.000
- 2: C1-C2-O3-C4 89°; C2-O3-C4-C5 96°; C4-C5-C6-O7 -80°; C5-C6-N8-C9 -175°; C6-N8-C9-C10 -88°; O3 on C4 equatorial; C6 on C5 equatorial; P18 on C17 equatorial | 0.017
- 3: C1-C2-O3-C4 -175°; C2-O3-C4-C5 103°; C4-C5-C6-O7 -72°; C5-C6-N8-C9 -180°; C6-N8-C9-C10 -165°; O3 on C4 equatorial; C6 on C5 equatorial; P18 on C17 equatorial | 0.052
- 4: C1-C2-O3-C4 -176°; C2-O3-C4-C5 106°; C4-C5-C6-O7 -80°; C5-C6-N8-C9 -171°; C6-N8-C9-C10 -78°; O3 on C4 equatorial; C6 on C5 equatorial; P18 on C17 equatorial | 0.054
- 5: C1-C2-O3-C4 -179°; C2-O3-C4-C5 125°; C4-C5-C6-O7 -53°; C5-C6-N8-C9 -15°; C6-N8-C9-C10 -76°; O3 on C4 equatorial; C6 on C5 equatorial; P18 on C17 equatorial | 0.182

### CC/C=N\C(=O)CC1CCC1

- 1: C1-C2-C3-N4 -101°; C3-N4-C5-O6 73°; N4-C5-C7-C8 169°; C5-C7-C8-C9 -69° | 0.000
- 2: C1-C2-C3-N4 -102°; C3-N4-C5-O6 73°; N4-C5-C7-C8 -173°; C5-C7-C8-C9 70° | 0.009
- 3: C1-C2-C3-N4 -122°; C3-N4-C5-O6 -70°; N4-C5-C7-C8 -72°; C5-C7-C8-C9 -174° | 0.013
- 4: C1-C2-C3-N4 -105°; C3-N4-C5-O6 64°; N4-C5-C7-C8 51°; C5-C7-C8-C9 170° | 0.014
- 5: C1-C2-C3-N4 125°; C3-N4-C5-O6 79°; N4-C5-C7-C8 172°; C5-C7-C8-C9 -70° | 0.015

### N=CC=O

conformer: shape; relative energy (eV)
- 1: N1-C2-C3-O4 180°; 0.000
- 2: N1-C2-C3-O4 180°; 0.055
- 3: N1-C2-C3-O4 1°; 0.253

### O=CC/C(=N/O)C1CC1

conformer: shape | relative energy (eV)
- 1: O1-C2-C3-C4 -124°; C2-C3-C4-N5 -93°; C4-N5-O6-H13 179°; C3-C4-C7-C8 -19° | 0.000
- 2: O1-C2-C3-C4 -121°; C2-C3-C4-N5 -1°; C4-N5-O6-H13 -180°; C3-C4-C7-C8 19° | 0.061
- 3: O1-C2-C3-C4 -115°; C2-C3-C4-N5 -110°; C4-N5-O6-H13 179°; C3-C4-C7-C8 -140° | 0.086
- 4: O1-C2-C3-C4 -156°; C2-C3-C4-N5 106°; C4-N5-O6-H13 -178°; C3-C4-C7-C8 80° | 0.159